Effects of one substituent, calculated (gas phase, 298.15 K, machine-learned potential, ±0.6 kcal/mol):

**Addition of hydrogen cyanide to the carbonyl group with C#N**

| substituent | molecule | product | reaction enthalpy (kcal/mol) |
| --- | --- | --- | --- |
| chloro | N#CCC(=O)CC(O)Cl | N#CCC(O)(C#N)CC(O)Cl | -10.8 |
| 2-furyl | N#CCC(=O)CC(O)c1ccco1 | N#CCC(O)(C#N)CC(O)c1ccco1 | -12.8 |
| cyanomethyl | N#CCC(=O)CC(O)CC#N | N#CCC(O)CC(O)(C#N)CC#N | -11.3 |
| carbamoyl | N#CCC(=O)CC(O)C(N)=O | N#CCC(O)(C#N)CC(O)C(N)=O | -8.6 |
| ethynyl | C#CC(O)CC(=O)CC#N | C#CC(O)CC(O)(C#N)CC#N | -12.7 |
| H | N#CCC(=O)CCO | N#CCC(O)(C#N)CCO | -12.3 |

**Bond dissociation enthalpy**

| substituent | molecule | product | bond dissociation enthalpy (kcal/mol) |
| --- | --- | --- | --- |
| trimethylsilyl | C[Si](C)(C)C1CCCC1 | C[Si](C)(C)C1C[CH]CC1 + [H] | 96.2 |
| carboxymethyl | O=C(O)CC1CCCC1 | O=C(O)CC1C[CH]CC1 + [H] | 96.3 |
| cyclopropyl | C1CCC(C2CC2)C1 | [CH]1CCC(C2CC2)C1 + [H] | 96.2 |
| carboxy | O=C(O)C1CCCC1 | O=C(O)C1C[CH]CC1 + [H] | 96.8 |
| 4-nitrophenyl | O=[N+]([O-])c1ccc(C2CCCC2)cc1 | O=[N+]([O-])c1ccc(C2C[CH]CC2)cc1 + [H] | 96.2 |
| isopropyl | CC(C)C1CCCC1 | CC(C)C1C[CH]CC1 + [H] | 95.9 |
| methyl | CC1CCCC1 | CC1C[CH]CC1 + [H] | 96.2 |
| trifluoromethyl | FC(F)(F)C1CCCC1 | FC(F)(F)C1C[CH]CC1 + [H] | 96.3 |
| 4-methoxyphenyl | COc1ccc(C2CCCC2)cc1 | COc1ccc(C2C[CH]CC2)cc1 + [H] | 96.0 |
| 4-fluorophenyl | Fc1ccc(C2CCCC2)cc1 | Fc1ccc(C2C[CH]CC2)cc1 + [H] | 96.1 |
| propargyl | C#CCC1CCCC1 | C#CCC1C[CH]CC1 + [H] | 96.2 |
| 4-(trifluoromethyl)phenyl | FC(F)(F)c1ccc(C2CCCC2)cc1 | FC(F)(F)c1ccc(C2C[CH]CC2)cc1 + [H] | 96.2 |
| cyano | N#CC1CCCC1 | N#CC1C[CH]CC1 + [H] | 96.5 |
| chloro | ClC1CCCC1 | ClC1C[CH]CC1 + [H] | 96.8 |
| vinyl | C=CC1CCCC1 | C=CC1C[CH]CC1 + [H] | 96.2 |
| acetyl | CC(=O)C1CCCC1 | CC(=O)C1C[CH]CC1 + [H] | 97.0 |
| hydroxymethyl | OCC1CCCC1 | OCC1C[CH]CC1 + [H] | 96.2 |
| bromo | BrC1CCCC1 | BrC1C[CH]CC1 + [H] | 96.9 |
| difluoromethyl | FC(F)C1CCCC1 | FC(F)C1C[CH]CC1 + [H] | 96.2 |
| methoxy | COC1CCCC1 | COC1C[CH]CC1 + [H] | 96.1 |
| phenoxy | c1ccc(OC2CCCC2)cc1 | [CH]1CCC(Oc2ccccc2)C1 + [H] | 96.8 |
| 4-pyridyl | c1cc(C2CCCC2)ccn1 | [CH]1CCC(c2ccncc2)C1 + [H] | 96.2 |
| nitro | O=[N+]([O-])C1CCCC1 | O=[N+]([O-])C1C[CH]CC1 + [H] | 97.5 |
| amino | NC1CCCC1 | NC1C[CH]CC1 + [H] | 96.6 |
| 4-aminophenyl | Nc1ccc(C2CCCC2)cc1 | Nc1ccc(C2C[CH]CC2)cc1 + [H] | 95.9 |
| isopropenyl | C=C(C)C1CCCC1 | C=C(C)C1C[CH]CC1 + [H] | 96.5 |
| mercapto | SC1CCCC1 | SC1C[CH]CC1 + [H] | 96.3 |
| cyanomethyl | N#CCC1CCCC1 | N#CCC1C[CH]CC1 + [H] | 96.3 |
| acetoxy | CC(=O)OC1CCCC1 | CC(=O)OC1C[CH]CC1 + [H] | 96.6 |
| methoxymethyl | COCC1CCCC1 | COCC1C[CH]CC1 + [H] | 96.2 |
| 4-methylphenyl | Cc1ccc(C2CCCC2)cc1 | Cc1ccc(C2C[CH]CC2)cc1 + [H] | 96.2 |
| silyl | [SiH3]C1CCCC1 | [SiH3]C1C[CH]CC1 + [H] | 96.3 |
| 2-furyl | c1coc(C2CCCC2)c1 | [CH]1CCC(c2ccco2)C1 + [H] | 96.3 |
| H | C1CCCC1 | [CH]1CCCC1 + [H] | 96.1 |
| fluoromethyl | FCC1CCCC1 | FCC1C[CH]CC1 + [H] | 96.2 |
| 2-thienyl | c1csc(C2CCCC2)c1 | [CH]1CCC(c2cccs2)C1 + [H] | 96.1 |
| benzyl | c1ccc(CC2CCCC2)cc1 | [CH]1CCC(Cc2ccccc2)C1 + [H] | 96.2 |
| dihydroxyboryl | OB(O)C1CCCC1 | OB(O)C1C[CH]CC1 + [H] | 96.0 |
| carbamoyl | NC(=O)C1CCCC1 | NC(=O)C1C[CH]CC1 + [H] | 97.1 |
| methoxycarbonyl | COC(=O)C1CCCC1 | COC(=O)C1C[CH]CC1 + [H] | 96.6 |

**Proton affinity**

| substituent | molecule | product | proton affinity (kcal/mol) |
| --- | --- | --- | --- |
| nitro | CC(=O)NCOC(=O)C(N)[N+](=O)[O-] | CC(=O)NCOC(=O)C([NH3+])[N+](=O)[O-] | 209.7 |
| H | CC(=O)NCOC(=O)CN | CC(=O)NCOC(=O)C[NH3+] | 224.7 |
| vinyl | C=CC(N)C(=O)OCNC(C)=O | C=CC([NH3+])C(=O)OCNC(C)=O | 227.3 |
| methylsulfonyl | CC(=O)NCOC(=O)C(N)S(C)(=O)=O | CC(=O)NCOC(=O)C([NH3+])S(C)(=O)=O | 219.4 |
| methylthio | CSC(N)C(=O)OCNC(C)=O | CSC([NH3+])C(=O)OCNC(C)=O | 224.4 |
| methyl | CC(=O)NCOC(=O)C(C)N | CC(=O)NCOC(=O)C(C)[NH3+] | 227.1 |
| carbamoyl | CC(=O)NCOC(=O)C(N)C(N)=O | CC(=O)NCOC(=O)C([NH3+])C(N)=O | 227.3 |
| acetamido | CC(=O)NCOC(=O)C(N)NC(C)=O | CC(=O)NCOC(=O)C([NH3+])NC(C)=O | 229.5 |
| aminomethyl | CC(=O)NCOC(=O)C(N)CN | CC(=O)NCOC(=O)C([NH3+])CN | 234.5 |
| hydroxymethyl | CC(=O)NCOC(=O)C(N)CO | CC(=O)NCOC(=O)C([NH3+])CO | 227.9 |
| cyano | CC(=O)NCOC(=O)C(N)C#N | CC(=O)NCOC(=O)C([NH3+])C#N | 214.5 |
| methoxy | COC(N)C(=O)OCNC(C)=O | COC([NH3+])C(=O)OCNC(C)=O | 223.8 |
| fluoro | CC(=O)NCOC(=O)C(N)F | CC(=O)NCOC(=O)C([NH3+])F | 213.0 |
| isopropyl | CC(=O)NCOC(=O)C(N)C(C)C | CC(=O)NCOC(=O)C([NH3+])C(C)C | 228.6 |
| acetyl | CC(=O)NCOC(=O)C(N)C(C)=O | CC(=O)NCOC(=O)C([NH3+])C(C)=O | 226.2 |
| benzyl | CC(=O)NCOC(=O)C(N)Cc1ccccc1 | CC(=O)NCOC(=O)C([NH3+])Cc1ccccc1 | 228.2 |
| ethynyl | C#CC(N)C(=O)OCNC(C)=O | C#CC([NH3+])C(=O)OCNC(C)=O | 223.7 |
| carboxy | CC(=O)NCOC(=O)C(N)C(=O)O | CC(=O)NCOC(=O)C([NH3+])C(=O)O | 223.1 |
| cyclopropyl | CC(=O)NCOC(=O)C(N)C1CC1 | CC(=O)NCOC(=O)C([NH3+])C1CC1 | 229.8 |
| methoxycarbonyl | COC(=O)C(N)C(=O)OCNC(C)=O | COC(=O)C([NH3+])C(=O)OCNC(C)=O | 226.5 |
| mercapto | CC(=O)NCOC(=O)C(N)S | CC(=O)NCOC(=O)C([NH3+])S | 224.3 |
| formyl | CC(=O)NCOC(=O)C(N)C=O | CC(=O)NCOC(=O)C([NH3+])C=O | 221.7 |
| tert-butyl | CC(=O)NCOC(=O)C(N)C(C)(C)C | CC(=O)NCOC(=O)C([NH3+])C(C)(C)C | 230.4 |
| dimethylamino | CC(=O)NCOC(=O)C(N)N(C)C | CC(=O)NCOC(=O)C([NH3+])N(C)C | 226.4 |
| bromo | CC(=O)NCOC(=O)C(N)Br | CC(=O)NCOC(=O)C([NH3+])Br | 213.7 |
| trifluoromethyl | CC(=O)NCOC(=O)C(N)C(F)(F)F | CC(=O)NCOC(=O)C([NH3+])C(F)(F)F | 215.8 |
| chloro | CC(=O)NCOC(=O)C(N)Cl | CC(=O)NCOC(=O)C([NH3+])Cl | 214.2 |
| ethyl | CCC(N)C(=O)OCNC(C)=O | CCC([NH3+])C(=O)OCNC(C)=O | 228.7 |
| hydroxy | CC(=O)NCOC(=O)C(N)O | CC(=O)NCOC(=O)C([NH3+])O | 223.5 |
| phenyl | CC(=O)NCOC(=O)C(N)c1ccccc1 | CC(=O)NCOC(=O)C([NH3+])c1ccccc1 | 229.2 |
| amino | CC(=O)NCOC(=O)C(N)N | CC(=O)NCOC(=O)C(N)[NH3+] | 228.7 |
| acetoxy | CC(=O)NCOC(=O)C(N)OC(C)=O | CC(=O)NCOC(=O)C([NH3+])OC(C)=O | 221.1 |